# Computed vibrations (isolated molecules, harmonic)

## CO[C@H]1CCC(=O)[C@@H](C(C)=O)C1, C9H14O3

Harmonic vibrations (cm^-1): 33, 64, 78, 97, 107, 150, 170, 213, 232, 282, 305, 359, 398, 444, 477, 497, 510, 576, 628, 709, 756, 834, 855, 911, 956, 962, 999, 1008, 1051, 1074, 1104, 1125, 1139, 1156, 1177, 1186, 1205, 1224, 1261, 1272, 1290, 1325, 1337, 1349, 1372, 1394, 1397, 1414, 1476, 1478, 1481, 1488, 1493, 1504, 1511, 1520, 1770, 1779, 2942, 3002, 3006, 3029, 3047, 3051, 3059, 3068, 3109, 3114, 3124, 3124, 3142, 3165
Zero-point energy: 138.6 kcal/mol
Entropy at 298.15 K (vibrations below 60 cm^-1 counted as 60): 468.0 J/(mol K)
Rotational constants (GHz): 1.450, 0.639, 0.483

## CO[C@H]1CCC(=O)[C@H](C(N)=O)C1, C8H13NO3

Harmonic vibrations (cm^-1): 37, 65, 70, 124, 160, 213, 244, 261, 311, 332, 375, 391, 428, 432, 502, 560, 602, 636, 682, 732, 761, 780, 844, 873, 911, 947, 970, 1030, 1060, 1084, 1100, 1135, 1144, 1154, 1166, 1188, 1214, 1245, 1257, 1290, 1335, 1344, 1368, 1381, 1387, 1395, 1412, 1477, 1481, 1488, 1499, 1512, 1526, 1610, 1743, 1764, 2993, 3005, 3040, 3050, 3053, 3058, 3071, 3109, 3123, 3129, 3142, 3535, 3707
Zero-point energy: 133.0 kcal/mol
Entropy at 298.15 K (vibrations below 60 cm^-1 counted as 60): 448.0 J/(mol K)
Rotational constants (GHz): 1.306, 0.796, 0.548

## CO[C@H]1CCC(=O)[C@@H](C(N)=O)C1, C8H13NO3

Harmonic vibrations (cm^-1): 50, 55, 106, 157, 175, 197, 205, 256, 313, 373, 394, 409, 417, 449, 486, 545, 553, 591, 654, 690, 743, 754, 814, 869, 923, 935, 972, 1011, 1069, 1091, 1098, 1127, 1150, 1163, 1188, 1196, 1244, 1256, 1265, 1295, 1306, 1351, 1360, 1379, 1383, 1394, 1401, 1460, 1476, 1486, 1496, 1502, 1524, 1630, 1748, 1766, 2994, 3007, 3042, 3046, 3050, 3059, 3096, 3105, 3115, 3121, 3144, 3584, 3721
Zero-point energy: 132.9 kcal/mol
Entropy at 298.15 K (vibrations below 60 cm^-1 counted as 60): 443.4 J/(mol K)
Rotational constants (GHz): 1.182, 0.992, 0.661

## CO[C@H]1CCC(=O)[C@@H](C=O)C1, C8H12O3

Harmonic vibrations (cm^-1): 41, 74, 110, 147, 172, 194, 224, 260, 310, 386, 397, 448, 481, 542, 593, 642, 734, 747, 824, 844, 901, 936, 969, 997, 1014, 1077, 1097, 1112, 1149, 1164, 1188, 1196, 1243, 1254, 1258, 1296, 1304, 1354, 1371, 1384, 1390, 1400, 1417, 1459, 1478, 1487, 1497, 1505, 1522, 1753, 1783, 2957, 2999, 3011, 3033, 3042, 3049, 3058, 3090, 3104, 3106, 3119, 3145
Zero-point energy: 121.3 kcal/mol
Entropy at 298.15 K (vibrations below 60 cm^-1 counted as 60): 427.3 J/(mol K)
Rotational constants (GHz): 1.459, 1.114, 0.769